# Calculated conformers (gas phase, atoms numbered as in the SMILES, hydrogens last, machine-learned potential, ±0.4 kJ/mol)

## COC(=O)C/C(O)=C\C(N)=O

{"conformer": "1", "shape": "C1-O2-C3-O4 -1°; O2-C3-C5-C6 150°; C3-C5-C6-O7 39°; C5-C6-O7-H17 -20°; C6-C8-C9-N10 179°; hydrogen bond O7-H···O4 1.79 Å", "relative_energy_kj_per_mol": 0.0}
{"conformer": "2", "shape": "C1-O2-C3-O4 0°; O2-C3-C5-C6 180°; C3-C5-C6-O7 0°; C5-C6-O7-H17 0°; C6-C8-C9-N10 -180°; hydrogen bond O7-H···O4 1.71 Å", "relative_energy_kj_per_mol": 1.2}
{"conformer": "3", "shape": "C1-O2-C3-O4 0°; O2-C3-C5-C6 -122°; C3-C5-C6-O7 84°; C5-C6-O7-H17 -178°; C6-C8-C9-N10 34°; hydrogen bond N10-H···O4 2.03 Å", "relative_energy_kj_per_mol": 13.3}
{"conformer": "4", "shape": "C1-O2-C3-O4 3°; O2-C3-C5-C6 165°; C3-C5-C6-O7 110°; C5-C6-O7-H17 -177°; C6-C8-C9-N10 179°", "relative_energy_kj_per_mol": 13.9}

## COC(=O)C/C(O)=C/C1CC1

{"conformer": "1", "shape": "C1-O2-C3-O4 0°; O2-C3-C5-C6 -138°; C3-C5-C6-O7 -54°; C5-C6-O7-H17 29°; C6-C8-C9-C10 -142°; hydrogen bond O7-H···O4 1.92 Å", "relative_energy_kj_per_mol": 0.0}
{"conformer": "2", "shape": "C1-O2-C3-O4 0°; O2-C3-C5-C6 133°; C3-C5-C6-O7 55°; C5-C6-O7-H17 -28°; C6-C8-C9-C10 -148°; hydrogen bond O7-H···O4 1.94 Å", "relative_energy_kj_per_mol": 0.1}
{"conformer": "3", "shape": "C1-O2-C3-O4 0°; O2-C3-C5-C6 155°; C3-C5-C6-O7 -69°; C5-C6-O7-H17 173°; C6-C8-C9-C10 56°", "relative_energy_kj_per_mol": 7.2}

## COC(=O)C/C(O)=C\C1CC1

{"conformer": "1", "shape": "C1-O2-C3-O4 -1°; O2-C3-C5-C6 137°; C3-C5-C6-O7 53°; C5-C6-O7-H17 -28°; C6-C8-C9-C10 129°; hydrogen bond O7-H···O4 1.92 Å", "relative_energy_kj_per_mol": 0.0}
{"conformer": "2", "shape": "C1-O2-C3-O4 0°; O2-C3-C5-C6 132°; C3-C5-C6-O7 56°; C5-C6-O7-H17 -28°; C6-C8-C9-C10 126°; hydrogen bond O7-H···O4 1.95 Å", "relative_energy_kj_per_mol": 0.0}
{"conformer": "3", "shape": "C1-O2-C3-O4 0°; O2-C3-C5-C6 137°; C3-C5-C6-O7 53°; C5-C6-O7-H17 -28°; C6-C8-C9-C10 -57°; hydrogen bond O7-H···O4 1.91 Å", "relative_energy_kj_per_mol": 1.1}

## COC(=O)C/C(O)=C/C1CCC1

{"conformer": "1", "shape": "C1-O2-C3-O4 0°; O2-C3-C5-C6 -138°; C3-C5-C6-O7 -53°; C5-C6-O7-H18 28°; C6-C8-C9-C10 -124°; hydrogen bond O7-H···O4 1.91 Å", "relative_energy_kj_per_mol": 0.0}
{"conformer": "2", "shape": "C1-O2-C3-O4 0°; O2-C3-C5-C6 139°; C3-C5-C6-O7 53°; C5-C6-O7-H18 -29°; C6-C8-C9-C10 125°; hydrogen bond O7-H···O4 1.91 Å", "relative_energy_kj_per_mol": 5.6}
{"conformer": "3", "shape": "C1-O2-C3-O4 0°; O2-C3-C5-C6 134°; C3-C5-C6-O7 54°; C5-C6-O7-H18 -28°; C6-C8-C9-C10 -137°; hydrogen bond O7-H···O4 1.93 Å", "relative_energy_kj_per_mol": 5.7}

## COC(=O)C/C(O)=C\C1CCC1

{"conformer": "1", "shape": "C1-O2-C3-O4 0°; O2-C3-C5-C6 -135°; C3-C5-C6-O7 -55°; C5-C6-O7-H18 29°; C6-C8-C9-C10 127°; hydrogen bond O7-H···O4 1.92 Å", "relative_energy_kj_per_mol": 0.0}
{"conformer": "2", "shape": "C1-O2-C3-O4 1°; O2-C3-C5-C6 -141°; C3-C5-C6-O7 -53°; C5-C6-O7-H18 31°; C6-C8-C9-C10 128°; hydrogen bond O7-H···O4 1.91 Å", "relative_energy_kj_per_mol": 0.0}
{"conformer": "3", "shape": "C1-O2-C3-O4 0°; O2-C3-C5-C6 140°; C3-C5-C6-O7 55°; C5-C6-O7-H18 -31°; C6-C8-C9-C10 -122°; hydrogen bond O7-H···O4 1.92 Å", "relative_energy_kj_per_mol": 0.1}
{"conformer": "4", "shape": "C1-O2-C3-O4 -1°; O2-C3-C5-C6 142°; C3-C5-C6-O7 54°; C5-C6-O7-H18 -32°; C6-C8-C9-C10 176°; hydrogen bond O7-H···O4 1.92 Å", "relative_energy_kj_per_mol": 8.3}

## COC(=O)C/C(O)=C/C=O

{"conformer": "1", "shape": "C1-O2-C3-O4 2°; O2-C3-C5-C6 48°; C3-C5-C6-O7 58°; C5-C6-O7-H16 180°; C6-C8-C9-O10 0°; hydrogen bond O7-H···O10 1.67 Å", "relative_energy_kj_per_mol": 0.0}
{"conformer": "2", "shape": "C1-O2-C3-O4 1°; O2-C3-C5-C6 101°; C3-C5-C6-O7 -163°; C5-C6-O7-H16 -179°; C6-C8-C9-O10 0°; hydrogen bond O7-H···O10 1.65 Å", "relative_energy_kj_per_mol": 0.1}
{"conformer": "3", "shape": "C1-O2-C3-O4 1°; O2-C3-C5-C6 -150°; C3-C5-C6-O7 70°; C5-C6-O7-H16 -179°; C6-C8-C9-O10 1°; hydrogen bond O7-H···O10 1.67 Å", "relative_energy_kj_per_mol": 0.2}
{"conformer": "4", "shape": "C1-O2-C3-O4 0°; O2-C3-C5-C6 143°; C3-C5-C6-O7 46°; C5-C6-O7-H16 -22°; C6-C8-C9-O10 179°; hydrogen bond O7-H···O4 1.84 Å", "relative_energy_kj_per_mol": 22.1}
{"conformer": "5", "shape": "C1-O2-C3-O4 -178°; O2-C3-C5-C6 89°; C3-C5-C6-O7 -104°; C5-C6-O7-H16 179°; C6-C8-C9-O10 -1°; hydrogen bond O7-H···O10 1.64 Å", "relative_energy_kj_per_mol": 31.8}